## Computed reaction thermochemistry (isolated molecules, 298.15 K, machine-learned potential, ±0.6 kcal/mol)

reaction                                                                               heat of reaction (kcal/mol)  ΔG (kcal/mol)
NS(=O)(=O)C(Cl)C1CCC1 + hydrogen chloride (Cl) -> NS(=O)(=O)CC1CCC1 + chlorine (ClCl)  26.6                         25.8
NS(=O)(=O)CC1CCC1Cl + hydrogen chloride (Cl) -> NS(=O)(=O)CC1CCC1 + chlorine (ClCl)    32.6                         31.6
CCC(C)CS(N)(=O)=O -> NS(=O)(=O)CC1CCC1 + hydrogen ([H][H])                             34.1                         26.9
methylcyclobutane (CC1CCC1) + CS(N)(=O)=O -> NS(=O)(=O)CC1CCC1 + methane (C)           -3.6                         -1.5